Bonds broken and formed, calculated (gas phase, 298.15 K, bond dissociation enthalpies in kJ/mol, ±2 kJ/mol)

CON1CC(C#N)CC1=O + O → COO + N#CC1CNC(=O)C1; broken O-N in CON1CC(C#N)CC1=O 251.2, O-H in O 496.4; formed O-O in COO 184.3, N-H in N#CC1CNC(=O)C1 454.5; ΔH 747.6 - 638.8 = 108.8 kJ/mol

CON1CC(C(N)=O)CC1=O + OO → NC(=O)C1CC(=O)N(O)C1 + COO; broken N-O in CON1CC(C(N)=O)CC1=O 247.1, O-O in OO 209.5; formed N-O in NC(=O)C1CC(=O)N(O)C1 288.0, O-O in COO 184.3; ΔH 456.6 - 472.3 = -15.7 kJ/mol

CON1CC(F)CC1=O + C → COC + O=C1CC(F)CN1; broken O-N in CON1CC(F)CC1=O 250.6, C-H in C 438.0; formed O-C in COC 349.5, N-H in O=C1CC(F)CN1 453.9; ΔH 688.6 - 803.4 = -114.8 kJ/mol

CON1CC(O)CC1=O + [H][H] → CON1CCCC1=O + O; broken C-O in CON1CC(O)CC1=O 394.4, H-H in [H][H] 435.4; formed C-H in CON1CCCC1=O 413.9, O-H in O 496.4; ΔH 829.8 - 910.3 = -80.5 kJ/mol